**Calculated geometry and vibrations of C1CC[C@@H]2OCCC[C@H]2C1, C9H16O (gas phase, Å, at the energy minimum)**

26
C9H16O
H -1.043 -0.962 0.526
H 0.257 -0.683 -2.211
O -1.215 1.556 -0.285
H 2.322 -1.569 2.057
H -2.681 -0.426 -1.415
H 1.878 -1.089 -0.333
H -2.018 -0.202 -3.033
C 1.403 -1.059 1.766
C -1.800 -0.096 -1.969
H -2.421 1.978 -1.838
H 2.404 0.804 1.387
C 1.049 -1.385 0.319
C -0.213 -0.653 -0.121
H 0.414 2.267 1.611
H 1.758 0.674 3.011
H -0.558 0.899 2.138
H 0.786 1.184 -0.573
H 0.610 -1.432 2.422
C -0.040 0.849 0.077
C -0.593 -0.937 -1.569
H 0.915 -2.461 0.187
C 1.547 0.447 1.966
C -1.541 1.366 -1.650
H -0.792 -2.001 -1.709
H -0.720 1.743 -2.276
C 0.292 1.188 1.514

Harmonic vibrations (cm^-1): 130, 140, 234, 303, 309, 349, 366, 417, 421, 457, 515, 540, 585, 788, 847, 852, 862, 886, 912, 918, 926, 989, 1014, 1040, 1056, 1068, 1080, 1123, 1130, 1152, 1164, 1199, 1214, 1227, 1265, 1274, 1285, 1313, 1321, 1339, 1350, 1368, 1374, 1383, 1386, 1392, 1400, 1416, 1417, 1483, 1488, 1493, 1496, 1497, 1509, 1509, 2926, 2973, 3000, 3008, 3016, 3020, 3025, 3037, 3038, 3064, 3070, 3076, 3082, 3088, 3094, 3105
Zero-point energy: 632 kJ/mol
Entropy at 298.15 K (vibrations below 60 cm^-1 counted as 60): 374.4 J/(mol K)
Rotational constants (GHz): 2.504, 1.070, 0.804